**Electron affinities of radicals, computed (gas phase, 298.15 K, from a machine-learned potential, ±2 kJ/mol)**

radical: anion; electron affinity (kJ/mol)
- [CH2]C(=O)COC(=O)NCC=O: [CH2-]C(=O)COC(=O)NCC=O; 222
- CC(=O)[CH]OC(=O)NCC=O: CC(=O)[CH-]OC(=O)NCC=O; 194
- CC(=O)COC(=O)[N]CC=O: CC(=O)COC(=O)[N-]CC=O; 334
- CC(=O)COC(=O)N[CH]C=O: CC(=O)COC(=O)N[CH-]C=O; 199